Computed forces (eV/Å, ±0.009) and positions (Å), a distorted molecule. Atoms in the order of the SMILES, hydrogens last

## FC(F)(F)O[C@H]1C[C@@H]1Cl

Energy above the relaxed shape: 0.644 eV

Forces:
F1 0.031 -0.022 0.007
C2 -0.031 0.055 0.023
F3 -0.015 -0.017 0.021
F4 -0.015 -0.024 -0.013
O5 -0.079 -0.405 0.060
C6 -0.542 -0.913 0.782
C7 9.041 4.885 -3.115
C8 -1.097 -0.961 -0.418
Cl9 -0.002 0.245 0.055
H10 0.031 0.209 0.012
H11 -1.716 0.369 0.731
H12 -5.621 -3.121 1.870
H13 0.015 -0.301 -0.015

Positions:
F1 -0.529 2.034 -1.526
C2 0.593 1.346 -1.301
F3 1.386 1.484 -2.345
F4 1.185 1.906 -0.244
O5 0.360 0.032 -1.128
C6 -0.524 -0.276 -0.072
C7 -0.472 -1.704 0.538
C8 0.049 -0.437 1.295
Cl9 -0.917 0.062 2.662
H10 -1.512 0.145 -0.175
H11 0.433 -2.250 0.104
H12 -1.262 -2.160 0.798
H13 1.102 -0.245 1.427